Heats of reaction, calculated (gas phase, 298.15 K, ±0.6 kcal/mol)

| reaction | type | reaction enthalpy (kcal/mol) | ΔG (kcal/mol) |
| --- | --- | --- | --- |
| NC(=O)COC(=O)C(O)F → NC(=O)COC(=O)C(=O)F + [H][H] (hydrogen) | loss of hydrogen from the alcohol | 16.7 | 7.4 |
| NC(=O)COC(=O)C(O)F + ClCl (chlorine) → NC(=O)C(Cl)OC(=O)C(O)F + Cl (hydrogen chloride) | chlorination of a saturated carbon | -24.5 | -24.2 |
| NC(=O)COC(=O)C(O)[N+](=O)[O-] + C (methane) → CC(O)[N+](=O)[O-] + NC(=O)COC=O | exchange of groups with methane | 2.1 | -1.2 |
| NC(=O)COC(=O)C(O)[N+](=O)[O-] → NC(=O)COC(=O)C(=O)[N+](=O)[O-] + [H][H] (hydrogen) | loss of hydrogen from the alcohol | 31.2 | 21.3 |
| NC(=O)COC(=O)C(O)c1ccccc1 + O[N+](=O)[O-] (nitric acid) → NC(=O)COC(=O)C(O)c1ccccc1[N+](=O)[O-] + O (water) | nitration of the aromatic ring with nitric acid | -26.7 | -24.7 |
| NC(=O)COC(=O)C(O)c1ccccc1 + O (water) → N (ammonia) + O=C(O)COC(=O)C(O)c1ccccc1 | hydrolysis of the C(=O)-N bond | 4.2 | 4.3 |
| NCC(O)C(=O)OCBr + Cl (hydrogen chloride) → NCC(O)C(=O)OCCl + Br (hydrogen bromide) | exchange of bromine for chlorine | 0.0 | 0.2 |
| NCC(O)C(=O)OCBr + O (water) → NCC(O)C(=O)O + OCBr | hydrolysis of the C(=O)-O bond | -2.1 | -2.6 |
| NCC(O)C(=O)OCC(N)=O → NC=CC(=O)OCC(N)=O + O (water) | loss of water | 1.2 | -11.6 |
| NCC(O)C(=O)OCC(N)=O + O (water) → N (ammonia) + NCC(O)C(=O)OCC(=O)O | hydrolysis of the C(=O)-N bond | 5.5 | 4.8 |
| NCC(O)C(=O)OCC1CC1 → NCC(=O)C(=O)OCC1CC1 + [H][H] (hydrogen) | loss of hydrogen from the alcohol | 22.6 | 13.3 |
| NCC(O)C(=O)OCC1CC1 + C (methane) → CC(=O)OCC1CC1 + NCCO (ethanolamine) | exchange of groups with methane | 5.0 | 2.3 |
| NCC(O)C(=O)OCC=O + [H][H] (hydrogen) → NCC(O)C(=O)OCCO | hydrogenation of the C=O bond | -23.2 | -13.7 |
| NCC(O)C(=O)OCC=O + O (water) → NCC(O)C(=O)OCC(O)O | hydration of the carbonyl group | -12.6 | -0.4 |
| NCC(O)C(=O)OCCO + ClCl (chlorine) → NCC(O)C(=O)OC(Cl)CO + Cl (hydrogen chloride) | chlorination of a saturated carbon | -24.8 | -25.4 |
| NCC(O)C(=O)OCCO → C=COC(=O)C(O)CN + O (water) | loss of water | 13.5 | 0.5 |
| NCC(O)C(=O)OCCl + ClCl (chlorine) → NCC(O)C(=O)OC(Cl)Cl + Cl (hydrogen chloride) | chlorination of a saturated carbon | -24.2 | -23.6 |
| NCC(O)C(=O)OCCl + ClCl (chlorine) → NC(Cl)C(O)C(=O)OCCl + Cl (hydrogen chloride) | chlorination of a saturated carbon | -31.4 | -30.9 |
| NCC(O)C(=O)OCF → NC=CC(=O)OCF + O (water) | loss of water | -4.1 | -15.1 |
| NCC(O)C(=O)OCF + O (water) → NCC(O)C(=O)O + OCF | hydrolysis of the C(=O)-O bond | -2.7 | -2.9 |
| NCC(O)C(=O)OCO → NCC(=O)C(=O)OCO + [H][H] (hydrogen) | loss of hydrogen from the alcohol | 23.9 | 14.2 |
| NCC(O)C(=O)OCO + ClCl (chlorine) → NC(Cl)C(O)C(=O)OCO + Cl (hydrogen chloride) | chlorination of a saturated carbon | -34.2 | -33.5 |
| NCCOC(=O)C(O)Br + Cl (hydrogen chloride) → NCCOC(=O)C(O)Cl + Br (hydrogen bromide) | exchange of bromine for chlorine | 1.9 | 1.7 |
| NCCOC(=O)C(O)Br + O (water) → NCCO (ethanolamine) + O=C(O)C(O)Br | hydrolysis of the C(=O)-O bond | 4.3 | 2.8 |